## Calculated bond dissociation enthalpies (isolated molecules, 298.15 K, some bonds left out, ±0.5 kcal/mol)

### CN(CC(C)(C)C)C(=O)CCc1ccccc1

bond: radicals formed; bond dissociation enthalpy (kcal/mol)
- C-C: [CH2]C(=O)N(C)CC(C)(C)C + [CH2]c1ccccc1 (benzyl radical); 75.6
- C-C: [CH2]N(C)C(=O)CCc1ccccc1 + C[C](C)C (tert-butyl radical); 80.0
- C-C: C[C](C)CN(C)C(=O)CCc1ccccc1 + [CH3] (methyl radical); 86.2
- C-N: [CH3] (methyl radical) + CC(C)(C)C[N]C(=O)CCc1ccccc1; 86.4
- C-C: CN([C]=O)CC(C)(C)C + [CH2]Cc1ccccc1; 87.1
- C-H: CN(CC(C)(C)C)C(=O)C[CH]c1ccccc1 + [H] (hydrogen atom); 90.0
- C-N: C[N]C(=O)CCc1ccccc1 + [CH2]C(C)(C)C; 90.1
- C-N: C[N]CC(C)(C)C + O=[C]CCc1ccccc1; 90.3
- C-H: [CH2]N(CC(C)(C)C)C(=O)CCc1ccccc1 + [H] (hydrogen atom); 92.6
- C-H: CN(CC(C)(C)C)C(=O)[CH]Cc1ccccc1 + [H] (hydrogen atom); 95.0
- C-H: CN([CH]C(C)(C)C)C(=O)CCc1ccccc1 + [H] (hydrogen atom); 97.1
- C-H: [CH2]C(C)(C)CN(C)C(=O)CCc1ccccc1 + [H] (hydrogen atom); 102.8
- C-C: [CH2]CC(=O)N(C)CC(C)(C)C + [c]1ccccc1 (phenyl radical); 104.2
- C-H: CN(CC(C)(C)C)C(=O)CCc1[c]cccc1 + [H] (hydrogen atom); 112.4
- C-H: CN(CC(C)(C)C)C(=O)CCc1c[c]ccc1 + [H] (hydrogen atom); 112.4
- C-H: CN(CC(C)(C)C)C(=O)CCc1cc[c]cc1 + [H] (hydrogen atom); 112.7

### CCCN(C=O)Cc1ccc(Cl)cc1

- C-N: CCC[N]C=O + [CH2]c1ccc(Cl)cc1; 81.6
- C-C: [CH2]C (ethyl radical) + [CH2]N(C=O)Cc1ccc(Cl)cc1; 83.3
- C-H: CCCN([CH]c1ccc(Cl)cc1)C=O + [H] (hydrogen atom); 87.2
- C-C: [CH3] (methyl radical) + [CH2]CN(C=O)Cc1ccc(Cl)cc1; 90.4
- C-N: CCC[N]Cc1ccc(Cl)cc1 + [CH]=O (formyl radical); 94.6
- C-H: CCCN([C]=O)Cc1ccc(Cl)cc1 + [H] (hydrogen atom); 94.6
- C-H: CC[CH]N(C=O)Cc1ccc(Cl)cc1 + [H] (hydrogen atom); 94.7
- C-N: [CH2]CC + O=C[N]Cc1ccc(Cl)cc1; 95.3
- C-C: [CH2]N(C=O)CCC + Clc1cc[c]cc1; 97.0
- C-Cl: CCCN(C=O)Cc1cc[c]cc1 + [Cl] (chlorine atom); 97.1
- C-H: C[CH]CN(C=O)Cc1ccc(Cl)cc1 + [H] (hydrogen atom); 98.8
- C-H: [CH2]CCN(C=O)Cc1ccc(Cl)cc1 + [H] (hydrogen atom); 101.8
- C-H: CCCN(C=O)Cc1[c]cc(Cl)cc1 + [H] (hydrogen atom); 112.9
- C-H: CCCN(C=O)Cc1c[c]c(Cl)cc1 + [H] (hydrogen atom); 114.3

### C=CCOC(=O)C(O)OC

- C-O: C=CCOC(=O)[CH]O + C[O] (methoxy radical); 75.9
- C-H: C=C[CH]OC(=O)C(O)OC + [H] (hydrogen atom); 83.9
- C-O: C=CCOC(=O)C([O])O + [CH3] (methyl radical); 85.0
- C-H: C=CCOC(=O)[C](O)OC + [H] (hydrogen atom); 85.4
- C-C: C=CCO[C]=O + CO[CH]O; 88.9
- C-O: C=CCOC(=O)[CH]OC + [OH] (hydroxyl radical); 90.9
- C-H: [CH2]OC(O)C(=O)OCC=C + [H] (hydrogen atom); 97.7
- C-C: [CH]=C (vinyl radical) + [CH2]OC(=O)C(O)OC; 100.1
- C-O: C=CC[O] + COC(O)[C]=O; 102.3
- C-H: C=[C]COC(=O)C(O)OC + [H] (hydrogen atom); 110.1
- O-H: C=CCOC(=O)C([O])OC + [H] (hydrogen atom); 110.6
- C-H: [CH]=CCOC(=O)C(O)OC + [H] (hydrogen atom); 111.7

### NNC1(O)OC1Cl

- N-N: [NH2] (amino radical) + [NH]C1(O)OC1Cl; 66.9
- N-H: N[N]C1(O)OC1Cl + [H] (hydrogen atom); 81.3
- C-N: [NH]N + O[C]1OC1Cl; 81.8
- N-H: [NH]NC1(O)OC1Cl + [H] (hydrogen atom); 83.7
- C-Cl: NNC1(O)[CH]O1 + [Cl] (chlorine atom); 86.8
- C-O: NN[C]1OC1Cl + [OH] (hydroxyl radical); 107.5